Relaxed molecules: computed positions (Å); atoms in the order of the SMILES, hydrogens last

atom,x (Å),y (Å),z (Å)
C1,-1.793,0.078,1.524
C2,-0.962,-0.844,0.633
C3,-0.154,-1.828,1.477
C4,-0.071,-0.054,-0.297
C5,-0.225,-0.137,-1.679
C6,0.596,0.590,-2.535
C7,1.589,1.417,-2.026
C8,1.736,1.498,-0.648
Br9,3.076,2.623,0.071
C10,0.927,0.778,0.216
H11,-1.148,0.660,2.184
H12,-2.470,-0.504,2.148
H13,-2.382,0.775,0.930
H14,-1.648,-1.418,0.005
H15,0.533,-1.297,2.137
H16,-0.817,-2.430,2.099
H17,0.432,-2.498,0.848
H18,-0.996,-0.776,-2.088
H19,0.465,0.513,-3.605
H20,2.233,1.988,-2.679
H21,1.074,0.868,1.284

Bonds of each atom but hydrogen, with their lengths:
C1: C2 1.528, H11 1.091, H12 1.089, H13 1.089
C2: C1 1.528, C3 1.528, C4 1.511, H14 1.093
C3: C2 1.528, H15 1.091, H16 1.090, H17 1.090
C4: C2 1.511, C5 1.393, C10 1.397
C5: C4 1.393, C6 1.391, H18 1.082
C6: C5 1.391, C7 1.389, H19 1.081
C7: C6 1.389, C8 1.388, H20 1.080
C8: C7 1.388, Br9 1.892, C10 1.385
Br9: C8 1.892
C10: C4 1.397, C8 1.385, H21 1.082

Aromatic bonds: C4:C5, C4:C10, C5:C6, C6:C7, C7:C8, C8:C10

SMILES: CC(C)c1cccc(Br)c1

---

atom,x (Å),y (Å),z (Å)
C1,0.146,0.616,4.715
C2,0.209,0.466,3.221
C3,-0.714,1.106,2.394
C4,-0.636,0.995,1.010
C5,0.369,0.235,0.406
C6,0.442,0.079,-1.091
C7,0.524,1.421,-1.820
C8,0.795,1.219,-3.304
C9,-0.073,0.143,-3.884
C10,-0.770,-0.720,-3.144
C11,-0.759,-0.720,-1.640
C12,-0.693,-2.148,-1.118
N13,-1.430,-2.394,0.004
O14,-0.034,-3.009,-1.667
C15,1.287,-0.408,1.234
C16,1.209,-0.295,2.618
H17,-0.863,0.856,5.044
H18,0.803,1.420,5.050
H19,0.463,-0.297,5.215
H20,-1.502,1.701,2.838
H21,-1.367,1.508,0.398
H22,1.342,-0.494,-1.332
H23,1.302,2.037,-1.366
H24,-0.423,1.955,-1.693
H25,0.638,2.153,-3.846
H26,1.846,0.953,-3.459
H27,-0.117,0.063,-4.963
H28,-1.368,-1.481,-3.627
H29,-1.679,-0.256,-1.268
H30,-1.713,-1.619,0.578
H31,-1.239,-3.263,0.473
H32,2.066,-1.013,0.788
H33,1.934,-0.807,3.237

Bonds of each atom but hydrogen, with their lengths:
C1: C2 1.503, H17 1.088, H18 1.091, H19 1.088
C2: C1 1.503, C3 1.395, C16 1.394
C3: C2 1.395, C4 1.391, H20 1.083
C4: C3 1.391, C5 1.397, H21 1.083
C5: C4 1.397, C6 1.507, C15 1.393
C6: C5 1.507, C7 1.529, C11 1.543, H22 1.094
C7: C6 1.529, C8 1.522, H23 1.091, H24 1.095
C8: C7 1.522, C9 1.499, H25 1.091, H26 1.095
C9: C8 1.499, C10 1.333, H27 1.083
C10: C9 1.333, C11 1.504, H28 1.082
C11: C6 1.543, C10 1.504, C12 1.522, H29 1.095
C12: C11 1.522, N13 1.365, O14 1.215
N13: C12 1.365, H30 1.005, H31 1.006
O14: C12 1.215
C15: C5 1.393, C16 1.391, H32 1.082
C16: C2 1.394, C15 1.391, H33 1.082

Double bonds: C9=C10, C12=O14
Aromatic bonds: C2:C3, C2:C16, C3:C4, C4:C5, C5:C15, C15:C16

SMILES: Cc1ccc([C@@H]2CCC=C[C@H]2C(N)=O)cc1